Calculated heats of reaction (isolated molecules, 298.15 K, ±2 kJ/mol)

reaction	type	heat of reaction (kJ/mol)	Gibbs energy of reaction (kJ/mol)	log10 K
C1=C(c2cccs2)CC1 + bromine (BrBr) → BrC1CCC1(Br)c1cccs1	addition of bromine to the C=C bond	-116	-65	11.4
C1=CC(C2CO2)C1 + hydrogen chloride (Cl) → ClC1CCC1C1CO1	addition of hydrogen chloride to the C=C bond	-92	-46	8.1